Calculated bond strengths (isolated molecules, 298.15 K, some bonds left out, ±0.5 kcal/mol)

**C#CC(N)C(=O)OCC(=O)O**

bond: radicals formed | bond dissociation enthalpy (kcal/mol)
- C-C: [C]#C + N[CH]C(=O)OCC(=O)O | 101.2
- C-N: C#C[CH]C(=O)OCC(=O)O + amino radical, [NH2] | 70.5
- C-C: C#C[CH]N + O=[C]OCC(=O)O | 74.1
- C-O: C#CC(N)[C]=O + [O]CC(=O)O | 100.7
- C-C: C#CC(N)C(=O)O[CH2] + O=[C]O | 90.0
- C-O: C#CC(N)C(=O)OC[C]=O + hydroxyl radical, [OH] | 109.4
- C-H: [C]#CC(N)C(=O)OCC(=O)O + hydrogen atom, [H] | 133.8
- C-H: C#C[C](N)C(=O)OCC(=O)O + hydrogen atom, [H] | 71.5
- N-H: C#CC([NH])C(=O)OCC(=O)O + hydrogen atom, [H] | 103.6
- C-H: C#CC(N)C(=O)O[CH]C(=O)O + hydrogen atom, [H] | 93.8
- O-H: C#CC(N)C(=O)OCC([O])=O + hydrogen atom, [H] | 111.9

**C#CC(N)C(=O)OCC(C)=O**

- C-C: [C]#C + CC(=O)COC(=O)[CH]N | 101.3
- C-N: C#C[CH]C(=O)OCC(C)=O + amino radical, [NH2] | 70.6
- C-C: C#C[CH]N + CC(=O)CO[C]=O | 74.0
- C-O: C#CC(N)[C]=O + CC(=O)C[O] | 99.0
- C-C: C#CC(N)C(=O)O[CH2] + acetyl radical, C[C]=O | 82.1
- C-C: C#CC(N)C(=O)OC[C]=O + methyl radical, [CH3] | 85.9
- C-H: [C]#CC(N)C(=O)OCC(C)=O + hydrogen atom, [H] | 133.1
- C-H: C#C[C](N)C(=O)OCC(C)=O + hydrogen atom, [H] | 71.7
- N-H: C#CC([NH])C(=O)OCC(C)=O + hydrogen atom, [H] | 103.1
- C-H: C#CC(N)C(=O)O[CH]C(C)=O + hydrogen atom, [H] | 90.5
- C-H: C#CC(N)C(=O)OCC([CH2])=O + hydrogen atom, [H] | 96.3

**C#CC(N)C(=O)OCC(C)C**

- C-C: [C]#C + CC(C)COC(=O)[CH]N | 102.4
- C-N: C#C[CH]C(=O)OCC(C)C + amino radical, [NH2] | 71.1
- C-C: C#C[CH]N + CC(C)CO[C]=O | 72.7
- C-O: C#CC(N)[C]=O + CC(C)C[O] | 100.4
- C-C: C#CC(N)C(=O)O[CH2] + isopropyl radical, C[CH]C | 89.5
- C-C: C#CC(N)C(=O)OC[CH]C + methyl radical, [CH3] | 89.2
- C-H: [C]#CC(N)C(=O)OCC(C)C + hydrogen atom, [H] | 132.9
- C-H: C#C[C](N)C(=O)OCC(C)C + hydrogen atom, [H] | 72.1
- N-H: C#CC([NH])C(=O)OCC(C)C + hydrogen atom, [H] | 102.7
- C-H: C#CC(N)C(=O)O[CH]C(C)C + hydrogen atom, [H] | 99.2
- C-H: C#CC(N)C(=O)OC[C](C)C + hydrogen atom, [H] | 97.3
- C-H: C#CC(N)C(=O)OCC([CH2])C + hydrogen atom, [H] | 101.9

**C#CC(N)C(=O)OCC1CC1**

- C-C: [C]#C + N[CH]C(=O)OCC1CC1 | 102.2
- C-N: C#C[CH]C(=O)OCC1CC1 + amino radical, [NH2] | 70.7
- C-C: C#C[CH]N + O=[C]OCC1CC1 | 72.4
- C-O: C#CC(N)[C]=O + [O]CC1CC1 | 100.0
- C-C: C#CC(N)C(=O)O[CH2] + [CH]1CC1 | 99.6
- C-H: [C]#CC(N)C(=O)OCC1CC1 + hydrogen atom, [H] | 133.2
- C-H: C#C[C](N)C(=O)OCC1CC1 + hydrogen atom, [H] | 71.9
- N-H: C#CC([NH])C(=O)OCC1CC1 + hydrogen atom, [H] | 102.7
- C-H: C#CC(N)C(=O)O[CH]C1CC1 + hydrogen atom, [H] | 96.8
- C-H: C#CC(N)C(=O)OC[C]1CC1 + hydrogen atom, [H] | 107.5
- C-H: C#CC(N)C(=O)OCC1[CH]C1 + hydrogen atom, [H] | 109.2

**C#CC(N)C(=O)OCCO**

- C-C: [C]#C + N[CH]C(=O)OCCO | 101.5
- C-N: C#C[CH]C(=O)OCCO + amino radical, [NH2] | 70.0
- C-C: C#C[CH]N + O=[C]OCCO | 72.6
- C-O: C#CC(N)[C]=O + [O]CCO | 99.7
- C-C: C#CC(N)C(=O)O[CH2] + [CH2]O | 87.6
- C-O: C#CC(N)C(=O)OC[CH2] + hydroxyl radical, [OH] | 95.5
- C-H: [C]#CC(N)C(=O)OCCO + hydrogen atom, [H] | 133.2
- C-H: C#C[C](N)C(=O)OCCO + hydrogen atom, [H] | 71.0
- N-H: C#CC([NH])C(=O)OCCO + hydrogen atom, [H] | 103.1
- C-H: C#CC(N)C(=O)O[CH]CO + hydrogen atom, [H] | 100.0
- C-H: C#CC(N)C(=O)OC[CH]O + hydrogen atom, [H] | 91.5
- O-H: C#CC(N)C(=O)OCC[O] + hydrogen atom, [H] | 106.9

**C#CC(N)C(=O)OCCc1ccccc1**

- C-C: [C]#C + N[CH]C(=O)OCCc1ccccc1 | 101.9
- C-N: C#C[CH]C(=O)OCCc1ccccc1 + amino radical, [NH2] | 70.7
- C-C: C#C[CH]N + O=[C]OCCc1ccccc1 | 72.8
- C-O: C#CC(N)[C]=O + [O]CCc1ccccc1 | 100.4
- C-C: C#CC(N)C(=O)O[CH2] + benzyl radical, [CH2]c1ccccc1 | 78.7
- C-C: C#CC(N)C(=O)OC[CH2] + phenyl radical, [c]1ccccc1 | 104.3
- C-H: [C]#CC(N)C(=O)OCCc1ccccc1 + hydrogen atom, [H] | 132.9
- C-H: C#C[C](N)C(=O)OCCc1ccccc1 + hydrogen atom, [H] | 71.8
- N-H: C#CC([NH])C(=O)OCCc1ccccc1 + hydrogen atom, [H] | 103.2
- C-H: C#CC(N)C(=O)O[CH]Cc1ccccc1 + hydrogen atom, [H] | 99.1
- C-H: C#CC(N)C(=O)OC[CH]c1ccccc1 + hydrogen atom, [H] | 89.6
- C-H: C#CC(N)C(=O)OCCc1[c]cccc1 + hydrogen atom, [H] | 112.4
- C-H: C#CC(N)C(=O)OCCc1c[c]ccc1 + hydrogen atom, [H] | 112.6
- C-H: C#CC(N)C(=O)OCCc1cc[c]cc1 + hydrogen atom, [H] | 112.9